Reaction enthalpies from bond strengths, calculated (isolated molecules, 298.15 K, bond dissociation enthalpies in kcal/mol, machine-learned potential, ±0.5 kcal/mol)

CC(C)C=[N+](C)[O-] + OO → CC(C=[N+](C)[O-])CO + O
Broken: C-H in CC(C)C=[N+](C)[O-] 102.0, O-O in OO 50.1
Formed: C-O in CC(C=[N+](C)[O-])CO 97.5, H-O in O 118.6
ΔH = 152.1 - 216.1 = -64.0 kcal/mol

COC=[N+](C)[O-] + Cl → C[N+]([O-])=CCl + CO
Broken: C-O in COC=[N+](C)[O-] 102.3, Cl-H in Cl 103.0
Formed: C-Cl in C[N+]([O-])=CCl 96.2, O-H in CO 104.7
ΔH = 205.3 - 200.9 = 4.4 kcal/mol